Reaction enthalpies from bond strengths, calculated (isolated molecules, 298.15 K, bond dissociation enthalpies in kcal/mol, ±0.5 kcal/mol)

N#CC(=O)C=CC(O)C#N + hydrogen, [H][H] -> N#CC=O + C=CC(O)C#N: ΔH 0.2 kcal/mol
  broken: C-C in N#CC(=O)C=CC(O)C#N 99.1, H-H in hydrogen, [H][H] 104.1
  formed: C-H in N#CC=O 90.9, C-H in C=CC(O)C#N 112.1

Clc1cccc(C=CCBr)c1 + bromine, BrBr -> Clc1cccc(Br)c1 + BrC=CCBr: ΔH 1.2 kcal/mol
  broken: C-C in Clc1cccc(C=CCBr)c1 117.5, Br-Br in bromine, BrBr 46.0
  formed: C-Br in Clc1cccc(Br)c1 81.6, C-Br in BrC=CCBr 80.7

FCC1C2CC12 + methane, C -> fluoromethane, CF + CC1C2CC12: ΔH 4.7 kcal/mol
  broken: F-C in FCC1C2CC12 109.0, C-H in methane, C 104.7
  formed: F-C in fluoromethane, CF 110.3, C-H in CC1C2CC12 98.7